Distorted molecules: calculated positions (Å) and forces (kcal/mol/Å, ±0.2); atoms in the order of the SMILES, hydrogens last

Cc1ccc(CC(=O)C(C)(C)C)cc1:

Energy above the relaxed shape: 201.7 kcal/mol

atom x y z Fx Fy Fz
C1 0.443 2.338 -4.265 -172.9 -238.7 111.2
C2 0.535 1.788 -2.692 148.8 -164.6 -376.3
C3 1.245 0.526 -2.685 -81.1 115.6 167.9
C4 1.427 0.107 -1.399 44.8 -96.4 111.0
C5 0.991 0.739 -0.189 -31.5 63.8 -97.0
C6 1.209 0.265 1.186 -176.5 -36.2 -76.0
C7 0.697 -1.156 1.257 -30.4 -33.1 47.9
O8 1.404 -2.082 0.950 14.2 -1.4 -13.2
C9 -0.750 -1.535 1.882 28.1 105.5 -9.3
C10 -1.020 -2.931 1.563 -33.4 -73.0 89.3
C11 -0.775 -1.256 3.466 120.0 94.2 -68.3
C12 -1.728 -0.456 1.181 83.2 -11.7 1.8
C13 0.253 1.948 -0.510 70.9 -133.4 223.8
C14 0.038 2.239 -1.704 -160.8 315.0 47.8
H15 0.230 1.385 -4.938 17.5 51.4 29.8
H16 -0.389 2.901 -4.228 -72.9 44.4 -7.7
H17 1.124 2.870 -4.503 211.5 141.3 -70.8
H18 1.675 -0.012 -3.329 64.5 -77.6 -134.4
H19 1.977 -0.900 -0.974 -22.1 47.6 -52.6
H20 2.090 0.242 1.451 210.4 -8.5 51.0
H21 0.719 0.831 1.888 -33.9 37.2 31.9
H22 -1.108 -3.275 0.567 17.1 0.4 -26.3
H23 -2.035 -3.259 1.997 24.0 18.4 -9.8
H24 -0.324 -3.580 2.255 -21.3 21.9 -44.7
H25 -1.706 -1.441 3.769 -79.3 -16.9 39.3
H26 0.050 -1.764 3.970 -12.1 -8.6 1.3
H27 -0.470 -0.024 3.652 -27.7 -78.4 -11.9
H28 -1.682 -0.625 0.129 3.4 -2.6 -22.4
H29 -1.404 0.606 1.327 -14.9 -24.7 8.1
H30 -2.671 -0.715 1.449 -69.0 -0.8 26.8
H31 0.044 2.400 0.403 -26.5 40.2 18.6
H32 -0.318 3.590 -1.894 8.0 -90.3 13.2

CC(=O)Cc1ccon1:

Energy above the relaxed shape: 19.5 kcal/mol

atom x y z Fx Fy Fz
C1 2.413 0.212 0.080 -74.3 -103.3 21.5
C2 1.292 0.297 -1.005 20.0 46.6 72.6
O3 1.429 -0.177 -2.078 -9.3 -18.5 -38.4
C4 0.058 1.167 -0.554 -32.0 -92.8 -16.6
C5 -0.936 0.222 0.256 49.2 23.7 -41.9
C6 -1.659 -0.904 -0.263 27.5 10.1 -72.0
C7 -2.338 -1.349 0.763 1.0 25.4 67.9
O8 -2.072 -0.586 1.891 17.5 -4.3 -19.8
N9 -1.069 0.395 1.522 -38.2 -13.9 14.4
H10 2.837 1.103 0.289 33.2 69.0 8.3
H11 3.136 -0.581 -0.175 -5.4 13.8 -1.1
H12 1.897 -0.126 1.093 21.5 15.2 -44.8
H13 -0.477 1.441 -1.455 0.3 8.3 -2.1
H14 0.296 1.968 0.061 14.7 32.9 22.2
H15 -1.585 -1.291 -1.313 -5.7 11.3 31.9
H16 -2.987 -2.134 0.986 -19.9 -23.3 -2.1